**Geometry, calculated (isolated molecules, Å, at the energy minimum)**

23
C12H9NO
H -1.42 2.09 0.11
H -0.10 -2.97 -2.46
C -0.18 0.35 -3.06
C 0.95 0.11 1.48
C 0.04 0.59 0.54
H 1.59 -0.73 1.23
C -0.10 -1.90 -2.31
C -0.19 -2.39 0.11
H -1.26 3.15 2.34
H -0.25 1.09 -3.86
C 0.25 1.80 3.05
H -0.15 -1.34 -4.39
O 0.01 -3.58 -0.04
H 0.33 2.27 4.02
C 1.05 0.71 2.73
C -0.13 -1.01 -3.36
C -0.74 1.70 0.85
C -0.64 2.30 2.10
H 1.76 0.33 3.45
C -0.09 -1.41 -1.00
N -0.15 0.84 -1.83
C -0.07 -0.02 -0.80
H -0.51 -1.99 1.08
SMILES: O=Cc1cccnc1-c1ccccc1

26
C9H13NO2S
H -1.80 -1.07 -0.37
H -2.58 -1.43 -2.95
C 0.20 -0.34 -0.04
O 0.36 4.34 3.75
C 1.88 -1.90 0.93
H -0.54 0.81 -2.42
C -1.56 -1.05 -3.00
H 2.04 2.68 3.22
H 2.15 -2.71 1.60
H -0.86 -2.86 -1.82
H 0.42 -1.75 -2.36
H 2.66 -1.48 0.32
C -1.38 0.19 -2.09
C 0.95 1.48 1.81
H 1.04 0.01 -0.64
H -1.26 -0.96 -4.04
O -0.99 3.29 2.41
H -0.15 -1.88 1.49
C 1.13 2.49 2.68
N 0.09 3.44 2.97
H -2.24 0.83 -1.91
S -0.45 1.09 0.90
H 1.80 0.81 1.68
C -0.62 -1.83 -2.04
C 0.63 -1.44 0.87
C -0.93 -0.77 -0.96
SMILES: C=C[C@H](S/C=C\[N+](=O)[O-])C1CCC1